**Computed conformers (gas phase, atoms numbered as in the SMILES, hydrogens last, ±0.004 eV)**

COc1ccnn1C(C)C

{"conformer": "1", "shape": "C1-O2-C3-C4 -1°; N6-N7-C8-C9 -62°", "relative_energy_ev": 0.000}
{"conformer": "2", "shape": "C1-O2-C3-C4 0°; N6-N7-C8-C9 -117°", "relative_energy_ev": 0.040}

COc1ccnn1[C@H](C=O)C(N)=O

{"conformer": "1", "shape": "C1-O2-C3-C4 0°; N6-N7-C8-C9 78°; N7-C8-C9-O10 12°; N7-C8-C11-N12 12°; C8-C11-N12-H21 175°; hydrogen bond N12-H···N6 1.99 Å", "relative_energy_ev": 0.000}
{"conformer": "2", "shape": "C1-O2-C3-C4 5°; N6-N7-C8-C9 48°; N7-C8-C9-O10 -166°; N7-C8-C11-N12 166°; C8-C11-N12-H21 -176°; hydrogen bond N12-H···O10 2.00 Å", "relative_energy_ev": 0.064}
{"conformer": "3", "shape": "C1-O2-C3-C4 -11°; N6-N7-C8-C9 -125°; N7-C8-C9-O10 -174°; N7-C8-C11-N12 175°; C8-C11-N12-H21 -175°; hydrogen bond N12-H···O10 2.05 Å", "relative_energy_ev": 0.076}
{"conformer": "4", "shape": "C1-O2-C3-C4 0°; N6-N7-C8-C9 60°; N7-C8-C9-O10 148°; N7-C8-C11-N12 42°; C8-C11-N12-H21 -178°; hydrogen bond N12-H···N6 2.04 Å", "relative_energy_ev": 0.107}